Vibrations, calculated (isolated molecules, harmonic):

CCc1c[nH]cc1[C@](C)(CSC)[C@H](NO)[C@@H](Cl)[C@@H]1CCSC1, C16H27ClN2OS2:

Frequencies (harmonic, cm-1): 30, 39, 46, 50, 60, 81, 84, 96, 104, 117, 135, 137, 161, 169, 182, 191, 200, 215, 230, 240, 249, 267, 274, 279, 294, 317, 328, 333, 370, 389, 428, 468, 479, 488, 501, 528, 577, 631, 641, 648, 684, 697, 699, 738, 744, 753, 768, 786, 810, 819, 836, 886, 895, 902, 907, 910, 938, 959, 982, 987, 992, 1002, 1004, 1025, 1055, 1068, 1078, 1086, 1088, 1105, 1107, 1109, 1122, 1143, 1174, 1181, 1194, 1222, 1238, 1241, 1246, 1268, 1277, 1284, 1300, 1302, 1311, 1323, 1326, 1348, 1355, 1356, 1362, 1382, 1386, 1397, 1403, 1407, 1418, 1472, 1476, 1485, 1490, 1491, 1493, 1496, 1498, 1502, 1506, 1508, 1515, 1519, 1558, 1607, 3026, 3033, 3034, 3039, 3045, 3054, 3057, 3059, 3062, 3073, 3084, 3090, 3098, 3106, 3109, 3115, 3121, 3121, 3123, 3125, 3146, 3147, 3263, 3270, 3469, 3692, 3828
Zero-point energy: 262.2 kcal/mol
Entropy at 298.15 K (vibrations below 60 cm^-1 counted as 60): 698.7 J/(mol K)
Rotational constants (GHz): 0.277, 0.196, 0.157

N#C[C@H]1CN(Br)CCO1, C5H7BrN2O:

Frequencies (harmonic, cm-1): 86, 132, 140, 225, 281, 352, 370, 436, 470, 522, 552, 556, 633, 838, 889, 917, 978, 1007, 1071, 1081, 1123, 1155, 1164, 1257, 1288, 1304, 1328, 1370, 1376, 1403, 1411, 1463, 1474, 1502, 2302, 3016, 3026, 3047, 3055, 3123, 3126, 3131
Zero-point energy: 77.2 kcal/mol
Entropy at 298.15 K (vibrations below 60 cm^-1 counted as 60): 384.3 J/(mol K)
Rotational constants (GHz): 2.112, 0.723, 0.613

CS(=O)(=O)CC(=O)OP(=O)(O)O, C3H7O7PS:

Frequencies (harmonic, cm-1): 57, 70, 105, 119, 162, 174, 203, 231, 276, 302, 333, 349, 373, 423, 443, 470, 474, 481, 508, 551, 611, 692, 724, 771, 806, 913, 926, 950, 986, 996, 1002, 1087, 1123, 1145, 1174, 1259, 1283, 1362, 1378, 1395, 1437, 1459, 1469, 1813, 3064, 3089, 3165, 3168, 3186, 3642, 3754
Zero-point energy: 80.0 kcal/mol
Entropy at 298.15 K (vibrations below 60 cm^-1 counted as 60): 465.6 J/(mol K)
Rotational constants (GHz): 1.474, 0.511, 0.456

CSc1cc(C(F)F)no1, C5H5F2NOS:

Frequencies (harmonic, cm-1): 39, 74, 100, 114, 200, 227, 247, 326, 403, 460, 497, 602, 654, 725, 742, 783, 804, 942, 981, 984, 1007, 1011, 1104, 1114, 1151, 1248, 1361, 1380, 1384, 1477, 1488, 1494, 1504, 1606, 3055, 3132, 3150, 3160, 3295
Zero-point energy: 62.9 kcal/mol
Entropy at 298.15 K (vibrations below 60 cm^-1 counted as 60): 413.5 J/(mol K)
Rotational constants (GHz): 2.523, 0.589, 0.524

C=C(/C=C/C(=O)OC)C1CC1, C9H12O2:

Frequencies (harmonic, cm-1): 46, 56, 88, 99, 157, 166, 192, 226, 272, 300, 306, 370, 507, 542, 589, 696, 738, 751, 767, 810, 843, 889, 929, 933, 942, 969, 999, 1014, 1055, 1057, 1084, 1120, 1138, 1186, 1200, 1205, 1223, 1229, 1288, 1312, 1338, 1423, 1458, 1473, 1478, 1496, 1509, 1517, 1656, 1688, 1777, 3063, 3144, 3145, 3150, 3152, 3156, 3167, 3178, 3211, 3233, 3246, 3248
Zero-point energy: 120.4 kcal/mol
Entropy at 298.15 K (vibrations below 60 cm^-1 counted as 60): 448.3 J/(mol K)
Rotational constants (GHz): 2.530, 0.487, 0.419

C=C(/C=C\C(=O)OC)C1CC1, C9H12O2:

Frequencies (harmonic, cm-1): 22, 47, 89, 127, 158, 168, 203, 214, 278, 320, 343, 408, 495, 566, 609, 679, 724, 740, 784, 808, 835, 851, 890, 934, 940, 966, 991, 1002, 1045, 1051, 1082, 1119, 1141, 1184, 1204, 1213, 1216, 1232, 1252, 1314, 1394, 1448, 1464, 1471, 1481, 1496, 1508, 1516, 1646, 1686, 1781, 3063, 3140, 3143, 3148, 3150, 3152, 3178, 3185, 3192, 3228, 3242, 3244
Zero-point energy: 120.4 kcal/mol
Entropy at 298.15 K (vibrations below 60 cm^-1 counted as 60): 442.1 J/(mol K)
Rotational constants (GHz): 1.899, 0.755, 0.609